# Enthalpies of isomers of C12H15F, computed (gas phase, 298.15 K, from a machine-learned potential, ±0.6 kcal/mol)

isomer	ΔH relative to the lowest isomer listed (kcal/mol)
F[C@@H]1CCCC[C@H]1c1ccccc1	0.0
F[C@@H]1CCC[C@@H]1Cc1ccccc1	4.3
CC(C)(C)/C=C/c1ccc(F)cc1	14.8
C/C(=C/C(C)C)c1ccc(F)cc1	16.2